**Reaction thermochemistry (computed, isolated molecules, 298.15 K, ±0.6 kcal/mol)**

| reaction | type | heat of reaction (kcal/mol) |
| --- | --- | --- |
| C#Cc1cocn1 + nitric acid (O[N+](=O)[O-]) = C#Cc1ncoc1[N+](=O)[O-] + water (O) | nitration of the aromatic ring with nitric acid | -20.2 |
| C#Cc1nc(C#N)co1 + chlorine (ClCl) = C#Cc1nc(C#N)c(Cl)o1 + hydrogen chloride (Cl) | chlorination of the aromatic ring | -24.3 |
| C#Cc1nc(C)co1 + nitric acid (O[N+](=O)[O-]) = C#Cc1nc(C)c([N+](=O)[O-])o1 + water (O) | nitration of the aromatic ring with nitric acid | -23.0 |
| C#Cc1nc(C=C)co1 + bromine (BrBr) = C#Cc1nc(C(Br)CBr)co1 | addition of bromine to the C=C bond | -25.4 |
| C#Cc1nc(C=O)co1 + hydrogen cyanide (C#N) = C#Cc1nc(C(O)C#N)co1 | addition of hydrogen cyanide to the carbonyl group | -10.3 |
| C#Cc1nc(CO)co1 + methane (C) = C#Cc1nc(C)co1 + methanol (CO) | exchange of groups with methane | 4.2 |
| C#Cc1nc(Cl)co1 + methane (C) = acetylene (C#C) + Cc1nc(Cl)co1 | exchange of groups with methane | 0.6 |
| C#Cc1nc(N)co1 + nitric acid (O[N+](=O)[O-]) = C#Cc1nc(N)c([N+](=O)[O-])o1 + water (O) | nitration of the aromatic ring with nitric acid | -29.3 |
| C#Cc1nc(O)co1 + methane (C) = acetylene (C#C) + Cc1nc(O)co1 | exchange of groups with methane | 1.4 |
| C#Cc1nc(OC)co1 + chlorine (ClCl) = C#Cc1nc(OC)c(Cl)o1 + hydrogen chloride (Cl) | chlorination of the aromatic ring | -24.5 |
| C#Cc1nc(SC)co1 + chlorine (ClCl) = C#Cc1nc(SCCl)co1 + hydrogen chloride (Cl) | chlorination of a saturated carbon | -26.9 |
| C=Cc1coc(C#N)n1 + methane (C) = ethylene (C=C) + Cc1coc(C#N)n1 | exchange of groups with methane | 6.3 |